## Deprotonation enthalpies of O=C(O)CC=CCCl, computed (isolated molecules, 298.15 K, machine-learned potential, ±0.5 kcal/mol)

| ion formed | atom | deprotonation enthalpy (kcal/mol) |
| --- | --- | --- |
| O=C([O-])CC=CCCl | O | 338.0 |